Computed conformers (gas phase, atoms numbered as in the SMILES, hydrogens last, from a machine-learned potential, ±0.1 kcal/mol):

**F/N=C\C=C/Br**

conformer: shape | ΔE (kcal/mol)
1: N2-C3-C4-C5 -180° | 0.00
2: N2-C3-C4-C5 60° | 5.56

9
F/N=C\C=C/Br conformer 1, 0.00 kcal/mol
F -0.9934 1.8444 1.5496
N -0.6480 2.0513 0.1983
C -0.1879 0.9650 -0.2991
C -0.0243 -0.3084 0.3720
C 0.4667 -1.4059 -0.2107
Br 1.0356 -1.5045 -1.9962
H 0.0929 1.0732 -1.3387
H -0.3168 -0.3750 1.4087
H 0.5752 -2.3400 0.3162

9
F/N=C\C=C/Br conformer 2, 5.56 kcal/mol
F 0.9320 1.8791 -0.2078
N 0.5608 1.2386 -1.3984
C 0.2276 0.0293 -1.1631
C 0.2001 -0.7001 0.1086
C -0.5114 -0.3921 1.1913
Br -1.6588 1.0760 1.3329
H -0.0217 -0.4988 -2.0765
H 0.7689 -1.6218 0.1386
H -0.4976 -1.0103 2.0745

**F/N=C/C=C/[C@@H]1CO1**

1: N2-C3-C4-C5 180°; C4-C5-C6-C7 68° | 0.00
2: N2-C3-C4-C5 26°; C4-C5-C6-C7 69° | 2.46
3: N2-C3-C4-C5 20°; C4-C5-C6-C7 -151° | 2.86

14
F/N=C/C=C/[C@@H]1CO1 conformer 1, 0.00 kcal/mol
F 1.1335 -2.6256 -3.2508
N 1.3738 -2.0421 -1.9923
C 0.3257 -1.3989 -1.6437
C 0.3312 -0.7046 -0.3725
C -0.7323 -0.0080 0.0444
C -0.7645 0.7303 1.3222
C 0.0783 1.9155 1.5344
O 0.4065 0.6594 2.1269
H -0.5464 -1.3748 -2.2887
H 1.2209 -0.7665 0.2389
H -1.6295 0.0365 -0.5628
H -1.6927 0.6733 1.8799
H -0.2423 2.6803 2.2297
H 0.7379 2.2254 0.7344

14
F/N=C/C=C/[C@@H]1CO1 conformer 2, 2.46 kcal/mol
F 2.2661 -3.3192 1.0480
N 1.3475 -2.4137 0.4811
C 1.5569 -1.2603 0.9872
C 0.7032 -0.1379 0.6044
C -0.5510 -0.2841 0.1652
C -1.3922 0.8581 -0.2421
C -1.0879 1.6309 -1.4540
O -0.7997 2.1501 -0.1559
H 2.3692 -1.1178 1.6910
H 1.1164 0.8561 0.7117
H -0.9942 -1.2704 0.1009
H -2.4276 0.8227 0.0779
H -1.8884 2.1334 -1.9808
H -0.2183 1.3522 -2.0346

14
F/N=C/C=C/[C@@H]1CO1 conformer 3, 2.86 kcal/mol
F -3.6502 -2.0409 -0.1979
N -2.3557 -1.5248 -0.3944
C -1.8595 -1.2449 0.7481
C -0.5230 -0.6594 0.8376
C 0.0906 -0.0295 -0.1708
C 1.4318 0.5547 -0.0384
C 1.8217 1.7194 -0.8395
O 2.2830 0.4171 -1.1841
H -2.4270 -1.4523 1.6483
H -0.0324 -0.7447 1.7989
H -0.3962 0.0721 -1.1330
H 1.9346 0.3955 0.9088
H 2.5794 2.3906 -0.4566
H 1.1029 2.1472 -1.5269

**F/N=C/C=C/OC(F)(F)F**

1: N2-C3-C4-C5 -180°; C4-C5-O6-C7 179°; C5-O6-C7-F8 180° | 0.00
2: N2-C3-C4-C5 -180°; C4-C5-O6-C7 0°; C5-O6-C7-F8 -180° | 1.15
3: N2-C3-C4-C5 -1°; C4-C5-O6-C7 179°; C5-O6-C7-F8 -180° | 2.69
4: N2-C3-C4-C5 -1°; C4-C5-O6-C7 0°; C5-O6-C7-F8 180° | 3.99

13
F/N=C/C=C/OC(F)(F)F conformer 1, 0.00 kcal/mol
F 0.0480 2.8940 3.1857
N -0.5072 2.5958 1.9299
C -0.0279 1.4775 1.5376
C -0.4594 0.9595 0.2593
C 0.0140 -0.2034 -0.1842
O -0.4088 -0.6896 -1.3976
C 0.1377 -1.8684 -1.7781
F -0.3735 -2.1904 -2.9438
F -0.1226 -2.8398 -0.9050
F 1.4620 -1.7868 -1.8905
H 0.6822 0.9341 2.1520
H -1.1697 1.5295 -0.3212
H 0.7251 -0.8121 0.3558

13
F/N=C/C=C/OC(F)(F)F conformer 2, 1.15 kcal/mol
F 3.4618 -2.0559 -0.7755
N 2.5692 -1.3456 0.0456
C 1.5576 -1.0123 -0.6606
C 0.4939 -0.2656 -0.0236
C -0.5677 0.0822 -0.7536
O -1.6768 0.7835 -0.3574
C -1.7816 1.2081 0.9269
F -2.9284 1.8432 1.0322
F -1.7703 0.1985 1.7910
F -0.7996 2.0387 1.2616
H 1.5000 -1.2833 -1.7095
H 0.6056 -0.0217 1.0208
H -0.6638 -0.1697 -1.7979

13
F/N=C/C=C/OC(F)(F)F conformer 3, 2.69 kcal/mol
F -1.6247 3.5757 0.6442
N -1.2342 2.2524 0.3833
C 0.0410 2.1950 0.4185
C 0.7327 0.9319 0.1855
C 0.0925 -0.2137 -0.0426
O 0.8274 -1.3550 -0.2559
C 0.1089 -2.4840 -0.4665
F 0.9589 -3.4698 -0.6490
F -0.6733 -2.3810 -1.5381
F -0.6755 -2.7726 0.5689
H 0.6168 3.0900 0.6232
H 1.8122 0.9427 0.2019
H -0.9827 -0.3114 -0.0734

13
F/N=C/C=C/OC(F)(F)F conformer 4, 3.99 kcal/mol
F -1.7788 3.4591 -1.0727
N -1.2228 2.1724 -1.1598
C -0.8060 1.8359 -0.0011
C -0.1761 0.5362 0.2224
C -0.0374 -0.3558 -0.7605
O 0.5310 -1.6024 -0.6849
C 1.0239 -2.0547 0.4934
F 1.4985 -3.2628 0.2790
F 2.0065 -1.2868 0.9572
F 0.0888 -2.1251 1.4371
H -0.9170 2.5199 0.8323
H 0.1674 0.3394 1.2248
H -0.3779 -0.1753 -1.7672

**F/N=C\C=C/OC(F)(F)F**

1: N2-C3-C4-C5 -180°; C4-C5-O6-C7 180°; C5-O6-C7-F8 -180° | 0.00
2: N2-C3-C4-C5 -50°; C4-C5-O6-C7 162°; C5-O6-C7-F8 59° | 5.17
3: N2-C3-C4-C5 180°; C4-C5-O6-C7 1°; C5-O6-C7-F8 179° | 5.60

13
F/N=C\C=C/OC(F)(F)F conformer 1, 0.00 kcal/mol
F -0.5962 -0.3949 3.6837
N -1.5908 0.0193 2.7738
C -1.0983 0.0572 1.5931
C 0.2570 -0.2629 1.1959
C 0.6670 -0.1806 -0.0702
O -0.2045 0.2198 -1.0577
C 0.3107 0.2751 -2.3093
F -0.6443 0.6743 -3.1178
F 1.3305 1.1261 -2.3861
F 0.7558 -0.9118 -2.7134
H -1.8228 0.3701 0.8531
H 0.9644 -0.5776 1.9434
H 1.6714 -0.4142 -0.3884

13
F/N=C\C=C/OC(F)(F)F conformer 2, 5.17 kcal/mol
F 0.6235 1.4192 1.5631
N -0.4242 2.2589 1.1616
C -1.3570 1.5747 0.6198
C -1.4459 0.1327 0.3936
C -0.5142 -0.6363 -0.1637
O 0.6489 -0.1022 -0.6527
C 1.6622 -0.9790 -0.8437
F 1.3240 -1.9537 -1.6909
F 2.6784 -0.3156 -1.3451
F 2.0349 -1.5598 0.2917
H -2.1971 2.2011 0.3445
H -2.3828 -0.3441 0.6411
H -0.6507 -1.6960 -0.3194

13
F/N=C\C=C/OC(F)(F)F conformer 3, 5.60 kcal/mol
F 0.9763 -1.4907 -2.8865
N 0.1565 -0.3613 -2.6933
C 0.0283 -0.1172 -1.4414
C 0.6285 -0.8766 -0.3620
C 0.5799 -0.7276 0.9675
O -0.0387 0.1751 1.7976
C -0.8156 1.1834 1.3468
F -1.2563 1.8365 2.3997
F -0.1418 2.0318 0.5732
F -1.8620 0.7418 0.6525
H -0.5969 0.7455 -1.2793
H 1.2266 -1.7195 -0.6698
H 1.1153 -1.4212 1.5949